## Reaction enthalpies from bond strengths, computed (gas phase, 298.15 K, bond dissociation enthalpies in kJ/mol, ±3 kJ/mol)

O=Cc1nc([N+](=O)[O-])co1 + ClCl → O=CCl + O=[N+]([O-])c1coc(Cl)n1
Broken: C-C in O=Cc1nc([N+](=O)[O-])co1 429, Cl-Cl in ClCl 242
Formed: C-Cl in O=CCl 347, C-Cl in O=[N+]([O-])c1coc(Cl)n1 418
ΔH = 671 - 765 = -94 kJ/mol

CC(=O)CNS(=O)(=O)c1cccc(C)c1 + F → CC(=O)F + CNS(=O)(=O)c1cccc(C)c1
Broken: C-C in CC(=O)CNS(=O)(=O)c1cccc(C)c1 335, F-H in F 570
Formed: C-F in CC(=O)F 509, C-H in CNS(=O)(=O)c1cccc(C)c1 401
ΔH = 905 - 910 = -5 kJ/mol

CC(C)c1cccc(-c2ccccc2)n1 + S → CC(C)S + c1ccc(-c2ccccn2)cc1
Broken: C-C in CC(C)c1cccc(-c2ccccc2)n1 409, S-H in S 380
Formed: C-S in CC(C)S 308, C-H in c1ccc(-c2ccccn2)cc1 447
ΔH = 789 - 755 = 34 kJ/mol

CC(=O)Nc1ccc2nc(C(N)=O)[nH]c2c1 + OO → CC(=O)Nc1ccc2nc(C(=O)O)[nH]c2c1 + NO
Broken: C-N in CC(=O)Nc1ccc2nc(C(N)=O)[nH]c2c1 444, O-O in OO 210
Formed: C-O in CC(=O)Nc1ccc2nc(C(=O)O)[nH]c2c1 472, N-O in NO 266
ΔH = 654 - 738 = -84 kJ/mol

O=CCCC(F)F + S → O=CC(S)CC(F)F + [H][H]
Broken: C-H in O=CCCC(F)F 385, S-H in S 380
Formed: C-S in O=CC(S)CC(F)F 275, H-H in [H][H] 435
ΔH = 765 - 710 = 55 kJ/mol